## Calculated conformers of 2-butanone (CCC(C)=O) (gas phase, atoms numbered as in the SMILES, hydrogens last, machine-learned potential, ±0.4 kJ/mol)

conformer: shape; ΔE (kJ/mol)
1: C1-C2-C3-C4 -180°; 0.0
2: C1-C2-C3-C4 -87°; 5.0